## Enthalpies of isomers of C13H21N3O4 (computed, isolated molecules, 298.15 K, from a machine-learned potential, ±0.3 kcal/mol)

isomer: enthalpy above the lowest of these (kcal/mol)
COC(=O)[C@@]12C[C@@H](CN)O[C@H]1C[C@@H](C[C@H](O)C#N)CN2: 7.2
COC(=O)[C@@]12C[C@@H](CN)O[C@H]1C[C@@H](C[C@@H](O)C#N)CN2: 5.6
COC(=O)[C@@]12C[C@@H](CN)O[C@@H]1C[C@H](C[C@H](O)C#N)CN2: 4.8
COC(=O)[C@@]12C[C@@H](CN)O[C@@H]1C[C@H](C[C@@H](O)C#N)CN2: 0.0